**Conformers (calculated, gas phase, atoms numbered as in the SMILES, hydrogens last, ±0.004 eV)**

**COc1ccc([C@@H]2C=C[C@H](CO)C=C2)cc1**

| conformer | shape | relative energy (eV) |
| --- | --- | --- |
| 1 | C1-O2-C3-C4 -180°; C5-C6-C7-C8 -99°; C9-C10-C11-O12 -61°; C10-C11-O12-H28 52° | 0.000 |
| 2 | C1-O2-C3-C4 -1°; C5-C6-C7-C8 -98°; C9-C10-C11-O12 -61°; C10-C11-O12-H28 52° | 0.004 |
| 3 | C1-O2-C3-C4 0°; C5-C6-C7-C8 -118°; C9-C10-C11-O12 174°; C10-C11-O12-H28 73° | 0.063 |
| 4 | C1-O2-C3-C4 0°; C5-C6-C7-C8 -120°; C9-C10-C11-O12 64°; C10-C11-O12-H28 -175° | 0.067 |

**COc1ccc([C@@H]2C=C[C@@H](CO)C=C2)cc1**

| conformer | shape | relative energy (eV) |
| --- | --- | --- |
| 1 | C1-O2-C3-C4 180°; C5-C6-C7-C8 64°; C9-C10-C11-O12 63°; C10-C11-O12-H28 -45° | 0.000 |
| 2 | C1-O2-C3-C4 179°; C5-C6-C7-C8 -120°; C9-C10-C11-O12 62°; C10-C11-O12-H28 46° | 0.005 |
| 3 | C1-O2-C3-C4 0°; C5-C6-C7-C8 -119°; C9-C10-C11-O12 -62°; C10-C11-O12-H28 73° | 0.029 |
| 4 | C1-O2-C3-C4 -180°; C5-C6-C7-C8 60°; C9-C10-C11-O12 -64°; C10-C11-O12-H28 174° | 0.032 |
| 5 | C1-O2-C3-C4 180°; C5-C6-C7-C8 -119°; C9-C10-C11-O12 -62°; C10-C11-O12-H28 73° | 0.033 |

**NC[C@H]1COC(=O)[C@H]1C(N)=O**

| conformer | shape | relative energy (eV) |
| --- | --- | --- |
| 1 | H12-N1-C2-C3 -164°; N1-C2-C3-C4 -67°; C6-C8-C9-N10 -27°; C8-C9-N10-H20 177°; hydrogen bond N10-H···O7 1.98 Å | 0.000 |
| 2 | H12-N1-C2-C3 -166°; N1-C2-C3-C4 67°; C6-C8-C9-N10 -17°; C8-C9-N10-H20 2°; hydrogen bond N10-H···O7 1.98 Å | 0.021 |
| 3 | H12-N1-C2-C3 141°; N1-C2-C3-C4 -67°; C6-C8-C9-N10 -25°; C8-C9-N10-H20 -178°; hydrogen bond N10-H···O7 1.95 Å | 0.058 |
| 4 | H12-N1-C2-C3 148°; N1-C2-C3-C4 60°; C6-C8-C9-N10 -22°; C8-C9-N10-H20 -178°; hydrogen bond N10-H···O7 1.98 Å | 0.067 |
| 5 | H12-N1-C2-C3 66°; N1-C2-C3-C4 143°; C6-C8-C9-N10 -26°; C8-C9-N10-H20 9°; hydrogen bond N1-H···O11 2.12 Å; hydrogen bond N10-H···O7 1.96 Å | 0.083 |

**NC[C@H]1COC(=O)[C@@H]1C(N)=O**

| conformer | shape | relative energy (eV) |
| --- | --- | --- |
| 1 | H12-N1-C2-C3 -172°; N1-C2-C3-C4 59°; C6-C8-C9-N10 41°; C8-C9-N10-H20 -175°; hydrogen bond N10-H···O7 2.03 Å | 0.000 |
| 2 | H12-N1-C2-C3 -94°; N1-C2-C3-C4 -67°; C6-C8-C9-N10 33°; C8-C9-N10-H20 -177°; hydrogen bond N10-H···O7 2.00 Å | 0.004 |
| 3 | H12-N1-C2-C3 -168°; N1-C2-C3-C4 -166°; C6-C8-C9-N10 50°; C8-C9-N10-H20 -21°; hydrogen bond N10-H···O7 2.08 Å | 0.025 |
| 4 | H12-N1-C2-C3 72°; N1-C2-C3-C4 65°; C6-C8-C9-N10 52°; C8-C9-N10-H20 -16°; hydrogen bond N10-H···O7 2.20 Å | 0.041 |
| 5 | H12-N1-C2-C3 -173°; N1-C2-C3-C4 -63°; C6-C8-C9-N10 53°; C8-C9-N10-H20 -16°; hydrogen bond N10-H···O7 2.21 Å | 0.053 |